Interaction energies (calculated, isolated molecules, molecules kept rigid in the shapes that they have in contact, zero with the same shapes far apart, from a machine-learned potential, ±0.004 eV):

guanidinium, NC(N)=[NH2+] and thiophene, c1ccsc1, H···C

| distance (Å) | energy (eV) |
| --- | --- |
| 1.93 | -0.370 |
| 2.13 | -0.570 |
| 2.33 | -0.616 |
| 2.53 | -0.588 |
| 2.73 | -0.531 |
| 3.03 | -0.434 |
| 3.33 | -0.347 |
| 3.83 | -0.240 |
| 4.33 | -0.173 |
| 5.33 | -0.095 |
| 6.33 | -0.054 |
| 8.33 | -0.025 |

benzonitrile, N#Cc1ccccc1 and urea, NC(N)=O, N···H

| distance (Å) | energy (eV) |
| --- | --- |
| 1.84 | -0.221 |
| 2.04 | -0.318 |
| 2.24 | -0.341 |
| 2.44 | -0.328 |
| 2.64 | -0.299 |
| 2.94 | -0.247 |
| 3.24 | -0.199 |
| 3.74 | -0.137 |
| 4.24 | -0.095 |
| 5.24 | -0.050 |
| 6.24 | -0.029 |
| 8.24 | -0.014 |

CCC(F)(F)F and thiophene, c1ccsc1, H···S

| distance (Å) | energy (eV) |
| --- | --- |
| 2.54 | -0.089 |
| 2.74 | -0.152 |
| 2.94 | -0.166 |
| 3.14 | -0.158 |
| 3.34 | -0.141 |
| 3.64 | -0.112 |
| 3.94 | -0.087 |
| 4.44 | -0.055 |
| 4.94 | -0.036 |
| 5.94 | -0.016 |
| 6.94 | -0.009 |
| 8.94 | -0.003 |

C=CN1CC1 and benzonitrile, N#Cc1ccccc1, N···C

| distance (Å) | energy (eV) |
| --- | --- |
| 2.98 | -0.130 |
| 3.18 | -0.230 |
| 3.38 | -0.252 |
| 3.58 | -0.239 |
| 3.78 | -0.211 |
| 4.08 | -0.164 |
| 4.38 | -0.123 |
| 4.88 | -0.074 |
| 5.38 | -0.044 |
| 6.38 | -0.017 |
| 7.38 | -0.006 |
| 9.38 | -0.001 |

C1=N[C@@H]1[C@@H]1CO1 and bromomethane, CBr, C···Br

| distance (Å) | energy (eV) |
| --- | --- |
| 3.35 | -0.135 |
| 3.55 | -0.202 |
| 3.75 | -0.218 |
| 3.95 | -0.208 |
| 4.15 | -0.186 |
| 4.45 | -0.149 |
| 4.75 | -0.115 |
| 5.25 | -0.073 |
| 5.75 | -0.047 |
| 6.75 | -0.022 |
| 7.75 | -0.011 |
| 9.75 | -0.004 |

methoxide, C[O-] and fluoroform, FC(F)F, O···H

| distance (Å) | energy (eV) |
| --- | --- |
| 1.23 | -0.645 |
| 1.43 | -1.072 |
| 1.63 | -1.165 |
| 1.83 | -1.114 |
| 2.03 | -1.010 |
| 2.33 | -0.836 |
| 2.63 | -0.683 |
| 3.13 | -0.494 |
| 3.63 | -0.370 |
| 4.63 | -0.228 |
| 5.63 | -0.151 |
| 7.63 | -0.078 |